# Proton affinities of CC(C)CC=CCC=O, computed (isolated molecules, 298.15 K, ±2 kJ/mol)

ion formed: atom; proton affinity (kJ/mol)
CC(C)CC=CCC=[OH+]: O; 822